Effects of one substituent, calculated (gas phase, 298.15 K, ±2 kJ/mol)

Bond dissociation enthalpy:

substituent	molecule	product	bond dissociation enthalpy (kJ/mol)
bromo	CCCCCCBr	[CH2]CCC + [CH2]CBr	364.4
methylthio	CCCCCCSC	[CH2]CCC + [CH2]CSC	367.5
isopropyl	CCCCCCC(C)C	[CH2]CCC + [CH2]CC(C)C	368.3
ethyl	CCCCCCCC	[CH2]CCC + [CH2]CCC	368.4
mercapto	CCCCCCS	[CH2]CCC + [CH2]CS	368.6
tert-butyl	CCCCCCC(C)(C)C	[CH2]CCC + [CH2]CC(C)(C)C	368.6
formyl	CCCCCCC=O	[CH2]CCC + [CH2]CC=O	368.9
cyclopropyl	CCCCCCC1CC1	[CH2]CCC + [CH2]CC1CC1	369.2
H	CCCCCC	[CH2]C + [CH2]CCC	369.5
methylsulfonyl	CCCCCCS(C)(=O)=O	[CH2]CCC + [CH2]CS(C)(=O)=O	369.9
dimethylamino	CCCCCCN(C)C	[CH2]CCC + [CH2]CN(C)C	370.0
carboxy	CCCCCCC(=O)O	[CH2]CCC + [CH2]CC(=O)O	370.8
aminomethyl	CCCCCCCN	[CH2]CCC + [CH2]CCN	370.8
hydroxymethyl	CCCCCCCO	[CH2]CCC + [CH2]CCO	371.0
methyl	CCCCCCC	[CH2]CC + [CH2]CCC	371.1
carbamoyl	CCCCCCC(N)=O	[CH2]CCC + [CH2]CC(N)=O	371.5
benzyl	CCCCCCCc1ccccc1	[CH2]CCC + [CH2]CCc1ccccc1	371.9
chloro	CCCCCCCl	[CH2]CCC + [CH2]CCl	372.1
acetyl	CCCCCCC(C)=O	[CH2]CCC + [CH2]CC(C)=O	372.2
vinyl	C=CCCCCCC	[CH2]CC=C + [CH2]CCC	372.5
methoxycarbonyl	CCCCCCC(=O)OC	[CH2]CCC + [CH2]CC(=O)OC	372.6
methoxy	CCCCCCOC	[CH2]CCC + [CH2]COC	372.7
ethynyl	C#CCCCCCC	C#CC[CH2] + [CH2]CCC	375.0
acetamido	CCCCCCNC(C)=O	[CH2]CCC + [CH2]CNC(C)=O	376.3
fluoro	CCCCCCF	[CH2]CCC + [CH2]CF	376.6
trifluoromethyl	CCCCCCC(F)(F)F	[CH2]CCC + [CH2]CC(F)(F)F	376.9
acetoxy	CCCCCCOC(C)=O	[CH2]CCC + [CH2]COC(C)=O	377.2
cyano	CCCCCCC#N	[CH2]CCC + [CH2]CC#N	379.4
nitro	CCCCCC[N+](=O)[O-]	[CH2]CCC + [CH2]C[N+](=O)[O-]	380.3

substituent	molecule	product	bond dissociation enthalpy (kJ/mol)
dimethylamino	CN(C)c1cccc(C(=O)OCC#N)c1	CN(C)c1c[c]cc(C(=O)OCC#N)c1 + [H]	471.7
aminomethyl	N#CCOC(=O)c1cccc(CN)c1	N#CCOC(=O)c1c[c]cc(CN)c1 + [H]	472.5
tert-butyl	CC(C)(C)c1cccc(C(=O)OCC#N)c1	CC(C)(C)c1c[c]cc(C(=O)OCC#N)c1 + [H]	472.5
isopropyl	CC(C)c1cccc(C(=O)OCC#N)c1	CC(C)c1c[c]cc(C(=O)OCC#N)c1 + [H]	472.8
amino	N#CCOC(=O)c1cccc(N)c1	N#CCOC(=O)c1c[c]cc(N)c1 + [H]	472.9
ethyl	CCc1cccc(C(=O)OCC#N)c1	CCc1c[c]cc(C(=O)OCC#N)c1 + [H]	473.0
methyl	Cc1cccc(C(=O)OCC#N)c1	Cc1c[c]cc(C(=O)OCC#N)c1 + [H]	473.1
cyclopropyl	N#CCOC(=O)c1cccc(C2CC2)c1	N#CCOC(=O)c1c[c]cc(C2CC2)c1 + [H]	473.2
acetamido	CC(=O)Nc1cccc(C(=O)OCC#N)c1	CC(=O)Nc1c[c]cc(C(=O)OCC#N)c1 + [H]	473.4
phenyl	N#CCOC(=O)c1cccc(-c2ccccc2)c1	N#CCOC(=O)c1c[c]cc(-c2ccccc2)c1 + [H]	473.4
methylthio	CSc1cccc(C(=O)OCC#N)c1	CSc1c[c]cc(C(=O)OCC#N)c1 + [H]	473.6
vinyl	C=Cc1cccc(C(=O)OCC#N)c1	C=Cc1c[c]cc(C(=O)OCC#N)c1 + [H]	473.6
methoxy	COc1cccc(C(=O)OCC#N)c1	COc1c[c]cc(C(=O)OCC#N)c1 + [H]	473.7
H	N#CCOC(=O)c1ccccc1	N#CCOC(=O)c1c[c]ccc1 + [H]	473.8
mercapto	N#CCOC(=O)c1cccc(S)c1	N#CCOC(=O)c1c[c]cc(S)c1 + [H]	474.0
hydroxy	N#CCOC(=O)c1cccc(O)c1	N#CCOC(=O)c1c[c]cc(O)c1 + [H]	474.1
acetyl	CC(=O)c1cccc(C(=O)OCC#N)c1	CC(=O)c1c[c]cc(C(=O)OCC#N)c1 + [H]	474.1
hydroxymethyl	N#CCOC(=O)c1cccc(CO)c1	N#CCOC(=O)c1c[c]cc(CO)c1 + [H]	474.1
bromo	N#CCOC(=O)c1cccc(Br)c1	N#CCOC(=O)c1c[c]cc(Br)c1 + [H]	474.5
ethynyl	C#Cc1cccc(C(=O)OCC#N)c1	C#Cc1c[c]cc(C(=O)OCC#N)c1 + [H]	474.7
formyl	N#CCOC(=O)c1cccc(C=O)c1	N#CCOC(=O)c1c[c]cc(C=O)c1 + [H]	474.7
carbamoyl	N#CCOC(=O)c1cccc(C(N)=O)c1	N#CCOC(=O)c1c[c]cc(C(N)=O)c1 + [H]	474.7
acetoxy	CC(=O)Oc1cccc(C(=O)OCC#N)c1	CC(=O)Oc1c[c]cc(C(=O)OCC#N)c1 + [H]	474.8
chloro	N#CCOC(=O)c1cccc(Cl)c1	N#CCOC(=O)c1c[c]cc(Cl)c1 + [H]	474.8
methoxycarbonyl	COC(=O)c1cccc(C(=O)OCC#N)c1	COC(=O)c1c[c]cc(C(=O)OCC#N)c1 + [H]	475.1
fluoro	N#CCOC(=O)c1cccc(F)c1	N#CCOC(=O)c1c[c]cc(F)c1 + [H]	475.4
carboxy	N#CCOC(=O)c1cccc(C(=O)O)c1	N#CCOC(=O)c1c[c]cc(C(=O)O)c1 + [H]	475.5
methylsulfonyl	CS(=O)(=O)c1cccc(C(=O)OCC#N)c1	CS(=O)(=O)c1c[c]cc(C(=O)OCC#N)c1 + [H]	476.0
cyano	N#CCOC(=O)c1cccc(C#N)c1	N#CCOC(=O)c1c[c]cc(C#N)c1 + [H]	476.5
trifluoromethyl	N#CCOC(=O)c1cccc(C(F)(F)F)c1	N#CCOC(=O)c1c[c]cc(C(F)(F)F)c1 + [H]	476.7
nitro	N#CCOC(=O)c1cccc([N+](=O)[O-])c1	N#CCOC(=O)c1c[c]cc([N+](=O)[O-])c1 + [H]	477.3

Proton affinity:

substituent	molecule	product	proton affinity (kJ/mol)
formyl	CCNC(=O)NC=O	CCNC(=[OH+])NC=O	872.6
carboxy	CCNC(=O)NC(=O)O	CCNC(=[OH+])NC(=O)O	883.7
fluoromethyl	CCNC(=O)NCF	CCNC(=[OH+])NCF	885.9
H	CCNC(N)=O	CCNC(N)=[OH+]	900.4
oxiranyl	CCNC(=O)NC1CO1	CCNC(=[OH+])NC1CO1	917.7
ethyl	CCNC(=O)NCC	CCNC(=[OH+])NCC	924.6
methoxymethyl	CCNC(=O)NCOC	CCNC(=[OH+])NCOC	926.0
cyclopropyl	CCNC(=O)NC1CC1	CCNC(=[OH+])NC1CC1	926.8
carboxymethyl	CCNC(=O)NCC(=O)O	CCNC(=[OH+])NCC(=O)O	927.1
isopropyl	CCNC(=O)NC(C)C	CCNC(=[OH+])NC(C)C	927.2
allyl	C=CCNC(=O)NCC	C=CCNC(=[OH+])NCC	933.7
2-oxopropyl	CCNC(=O)NCC(C)=O	CCNC(=[OH+])NCC(C)=O	934.9
4-aminophenyl	CCNC(=O)Nc1ccc(N)cc1	CCNC(=[OH+])Nc1ccc(N)cc1	950.8
2-hydroxyethyl	CCNC(=O)NCCO	CCNC(=[OH+])NCCO	955.9